Geometry (calculated, isolated molecules, Å, at the energy minimum)

Cn1nc(OC(=O)n2nnnc2SCC(C)(C)C)cc1P(C)C, C13H21N6O2PS:

44
Cn1nc(OC(=O)n2nnnc2SCC(C)(C)C)cc1P(C)C C13H21N6O2PS
H 3.118 3.113 -1.153
C -1.160 -2.766 -0.494
C -1.352 -2.346 0.828
N -1.832 -4.385 0.833
H 0.345 4.781 0.835
H -0.785 -5.009 -4.013
H -3.367 -6.002 -3.115
C 2.443 4.615 0.265
H -1.319 -3.484 -3.282
N -0.237 3.034 2.304
C -1.495 -4.115 -0.454
N -0.773 2.247 3.290
N -0.620 1.034 1.568
H -3.589 -4.367 -2.448
C 2.897 3.839 1.496
O -1.188 -1.120 1.440
H 0.655 4.960 -0.898
C -0.761 -4.403 -3.108
H 2.319 6.694 -0.361
P -1.468 -5.397 -1.742
H -0.820 -2.193 -1.332
N -1.765 -3.308 1.633
H 3.704 6.326 0.669
H 4.314 4.356 -0.784
C 0.945 4.417 0.003
C -0.711 -0.102 0.741
H -3.401 -5.654 1.394
H -1.933 -6.450 0.776
H -1.940 -5.720 2.399
H 2.090 6.448 1.375
C 2.648 6.112 0.501
H -3.847 -5.800 -1.432
C 3.252 4.177 -0.953
H 3.954 4.033 1.686
C -0.148 2.271 1.239
S 0.437 2.704 -0.330
O -0.383 -0.064 -0.408
N -1.007 1.064 2.883
H 2.953 4.734 -1.843
H 0.278 -4.161 -2.889
H 2.777 2.765 1.349
C -3.241 -5.376 -2.232
H 2.325 4.128 2.377
C -2.312 -5.632 1.384

Rotational constants (GHz): 0.500, 0.084, 0.075

CO[C@@H](O)[C@@H](O)CP(C)C, C6H15O3P:

25
CO[C@@H](O)[C@@H](O)CP(C)C C6H15O3P
C -0.108 -1.548 1.471
H -1.456 2.331 -1.996
H 1.923 -0.451 -1.448
H -1.745 0.060 -0.442
C 2.088 -2.667 0.191
O 0.653 1.779 -2.024
H 2.651 -2.865 -0.720
H 0.625 -0.956 2.020
H 1.928 -3.616 0.701
O -0.704 1.615 0.412
C 1.083 -0.265 -0.775
H 1.457 0.294 0.087
O -2.027 1.734 -1.497
H 2.675 -2.012 0.837
C 0.071 0.572 -1.537
C -1.167 0.943 -0.733
H -0.265 0.033 -2.423
H -1.284 2.460 2.152
H -2.453 2.652 0.823
H -2.285 1.083 1.640
P 0.463 -1.925 -0.236
C -1.747 1.973 1.300
H -1.051 -1.006 1.452
H 0.948 2.270 -1.251
H -0.275 -2.489 1.996

Rotational constants (GHz): 1.680, 0.703, 0.573